**Acidities of NCN1CCNCC1 (calculated, isolated molecules, 298.15 K, machine-learned potential, ±0.5 kcal/mol)**

ion formed	atom	deprotonation enthalpy (kcal/mol)
NCN1CC[N-]CC1	N	386.9
[NH-]CN1CCNCC1	N	389.0